## Computed bond lengths and angles (isolated molecules, atoms numbered as in the SMILES, hydrogens last)

### F[C@@H]1CC[C@H]1[C@@H]1CO1

bond,length (Å)
F1-C2,1.381
C2-C3,1.526
C3-C4,1.548
C4-C5,1.551
C5-C6,1.494
C6-C7,1.461
C7-O8,1.433
C5-C2,1.528
O8-C6,1.431
C2-H9,1.090
C3-H10,1.086
C3-H11,1.088
C4-H12,1.088
C4-H13,1.085
C5-H14,1.091
C6-H15,1.085
C7-H16,1.083
C7-H17,1.082

angle,value (degrees)
F1-C2-C3,117.4
F1-C2-C5,116.7
C3-C2-C5,89.6
C2-C3-C4,87.0
C3-C4-C5,88.0
C4-C5-C6,119.2
C4-C5-C2,86.8
C6-C5-C2,119.0
C5-C6-C7,121.3
C5-C6-O8,115.5
C7-C6-O8,59.4
C6-C7-O8,59.3
C7-O8-C6,61.3

### F[C@@H]1CC[C@H]1[C@H]1CO1

bond,length (Å)
F1-C2,1.380
C2-C3,1.526
C3-C4,1.548
C4-C5,1.547
C5-C6,1.494
C6-C7,1.461
C7-O8,1.431
C5-C2,1.532
O8-C6,1.432
C2-H9,1.090
C3-H10,1.088
C3-H11,1.086
C4-H12,1.086
C4-H13,1.088
C5-H14,1.092
C6-H15,1.085
C7-H16,1.082
C7-H17,1.083

angle,value (degrees)
F1-C2-C3,117.1
F1-C2-C5,116.7
C3-C2-C5,89.6
C2-C3-C4,87.2
C3-C4-C5,88.2
C4-C5-C6,119.9
C4-C5-C2,87.0
C6-C5-C2,118.0
C5-C6-C7,121.9
C5-C6-O8,115.6
C7-C6-O8,59.3
C6-C7-O8,59.3
C7-O8-C6,61.4